# Computed bonds broken and formed (gas phase, 298.15 K, bond dissociation enthalpies in kJ/mol, ±2 kJ/mol)

[N-]=[N+]=NCCCCCO + hydrogen fluoride (F) -> OCCF + CCCN=[N+]=[N-]: ΔH 43.6 kJ/mol
  broken: C-C in [N-]=[N+]=NCCCCCO 375.5, F-H in hydrogen fluoride (F) 570.3
  formed: C-F in OCCF 475.9, C-H in CCCN=[N+]=[N-] 426.3

CC(=O)NC(O)C=CC(=O)CF + hydrogen fluoride (F) -> O=C(C=CF)CF + CC(=O)NCO: ΔH 62.1 kJ/mol
  broken: C-C in CC(=O)NC(O)C=CC(=O)CF 403.9, F-H in hydrogen fluoride (F) 570.3
  formed: C-F in O=C(C=CF)CF 522.8, C-H in CC(=O)NCO 389.3

FC(F)(F)C1C=CC(C2CCC2)C=C1 + chlorine (ClCl) -> hydrogen chloride (Cl) + FC(F)(F)C1C=CC(C2(Cl)CCC2)C=C1: ΔH -135.5 kJ/mol
  broken: H-C in FC(F)(F)C1C=CC(C2CCC2)C=C1 413.7, Cl-Cl in chlorine (ClCl) 242.0
  formed: H-Cl in hydrogen chloride (Cl) 431.1, C-Cl in FC(F)(F)C1C=CC(C2(Cl)CCC2)C=C1 360.1